Computed electron affinities of radicals (gas phase, 298.15 K, machine-learned potential, ±1.8 kJ/mol):

radical: anion; electron affinity (kJ/mol)
[O]B(O)COC=O: O=COCB([O-])O; 338.4